## Heats of reaction (computed, gas phase, 298.15 K, from a machine-learned potential, ±0.8 kcal/mol)

reaction: type; heat of reaction (kcal/mol)
- NCc1ccc2cc(CO)oc2c1 + nitric acid (O[N+](=O)[O-]) = NCc1cc2oc(CO)cc2cc1[N+](=O)[O-] + water (O): nitration of the aromatic ring with nitric acid; -28.7
- NCc1ccc2cc(CO)oc2c1 + chlorine (ClCl) = NCc1ccc2cc(CO)oc2c1Cl + hydrogen chloride (Cl): chlorination of the aromatic ring; -28.4